# Enthalpies of isomers of C16H18ClFN2O3S (calculated, isolated molecules, 298.15 K, ±4 kJ/mol)

isomer	enthalpy above the lowest of these (kJ/mol)
COC(=O)[C@](C)(c1ncns1)c1cccc(F)c1[C@](C)(CCl)OC	0.0
C[C@H](c1cc(C[C@H](F)OCCc2ccsc2)cnn1)[C@@H](Cl)C(=O)O	9.6